Conformers, computed (gas phase, atoms numbered as in the SMILES, hydrogens last, machine-learned potential, ±0.4 kJ/mol)

C[P@@](CNCCN)[C@@H]1Cc2c[nH]c(Cl)c2[C@@H]1B(O)O:

conformer: shape | energy above the lowest (kJ/mol)
1: C1-P2-C3-N4 -69°; P2-C3-N4-C5 -179°; C3-N4-C5-C6 174°; N4-C5-C6-N7 -65°; C5-C6-N7-H30 172° | 0.0
2: C1-P2-C3-N4 177°; P2-C3-N4-C5 63°; C3-N4-C5-C6 58°; N4-C5-C6-N7 56°; C5-C6-N7-H30 -170° | 0.4
3: C1-P2-C3-N4 -176°; P2-C3-N4-C5 175°; C3-N4-C5-C6 174°; N4-C5-C6-N7 57°; C5-C6-N7-H30 162° | 12.5
4: C1-P2-C3-N4 -170°; P2-C3-N4-C5 69°; C3-N4-C5-C6 -177°; N4-C5-C6-N7 -179°; C5-C6-N7-H30 -57° | 22.1
5: C1-P2-C3-N4 -88°; P2-C3-N4-C5 -83°; C3-N4-C5-C6 -72°; N4-C5-C6-N7 155°; C5-C6-N7-H30 166° | 23.5

CC(=O)NCC(=O)NCBr:

1: C1-C2-N4-C5 177°; C2-N4-C5-C6 -82°; N4-C5-C6-O7 -106°; C5-C6-N8-C9 -165°; C6-N8-C9-Br10 84°; hydrogen bond N8-H···O3 1.97 Å | 0.0
2: C1-C2-N4-C5 180°; C2-N4-C5-C6 82°; N4-C5-C6-O7 109°; C5-C6-N8-C9 168°; C6-N8-C9-Br10 -85°; hydrogen bond N8-H···O3 1.96 Å | 0.1
3: C1-C2-N4-C5 175°; C2-N4-C5-C6 83°; N4-C5-C6-O7 120°; C5-C6-N8-C9 -175°; C6-N8-C9-Br10 88°; hydrogen bond N8-H···O3 1.98 Å | 4.3
4: C1-C2-N4-C5 -179°; C2-N4-C5-C6 172°; N4-C5-C6-O7 4°; C5-C6-N8-C9 -171°; C6-N8-C9-Br10 87° | 10.7
5: C1-C2-N4-C5 178°; C2-N4-C5-C6 -172°; N4-C5-C6-O7 -1°; C5-C6-N8-C9 13°; C6-N8-C9-Br10 80° | 16.2

C=C/C=C/[C@@H](OC=C)[N+](=O)[O-]:

1: C1-C2-C3-C4 -179°; C3-C4-C5-O6 1°; C4-C5-O6-C7 -170°; C5-O6-C7-C8 -4°; C4-C5-N9-O10 82° | 0.0
2: C1-C2-C3-C4 -180°; C3-C4-C5-O6 -127°; C4-C5-O6-C7 -168°; C5-O6-C7-C8 -4°; C4-C5-N9-O10 -87° | 5.0
3: C1-C2-C3-C4 -179°; C3-C4-C5-O6 5°; C4-C5-O6-C7 -168°; C5-O6-C7-C8 -175°; C4-C5-N9-O10 -111° | 5.8
4: C1-C2-C3-C4 -180°; C3-C4-C5-O6 139°; C4-C5-O6-C7 -172°; C5-O6-C7-C8 -167°; C4-C5-N9-O10 -89° | 7.1